**Electron affinities of radicals (calculated, gas phase, 298.15 K, ±2 kJ/mol)**

radical,anion,electron affinity (kJ/mol)
CC(C)CNC(=O)[C](N)O,CC(C)CNC(=O)[C-](N)O,89
CC(C)CNC(=O)[C](N)CN,CC(C)CNC(=O)[C-](N)CN,90
CC(C)CNC(=O)[C](N)Cc1ccccc1,CC(C)CNC(=O)[C-](N)Cc1ccccc1,122
CC(C)CNC(=O)C([NH])CN,CC(C)CNC(=O)C([NH-])CN,165
CC(C)CNC(=O)C([NH])Cc1ccccc1,CC(C)CNC(=O)C([NH-])Cc1ccccc1,169
CC(N)C(=O)N[CH]C(=O)O,CC(N)C(=O)N[CH-]C(=O)O,172
CC(C)CNC(=O)C([NH])O,CC(C)CNC(=O)C([NH-])O,182
CC(C)CNC(=O)C([NH])C=O,CC(C)CNC(=O)C([NH-])C=O,185
CC(C)CNC(=O)[C](N)S(C)(=O)=O,CC(C)CNC(=O)[C-](N)S(C)(=O)=O,197
CC(C)CNC(=O)[C](N)C=O,CC(C)CNC(=O)[C-](N)C=O,211
[CH2]S(=O)(=O)C(N)C(=O)NCC(C)C,[CH2-]S(=O)(=O)C(N)C(=O)NCC(C)C,256
CC(C)CNC(=O)C(N)[O],CC(C)CNC(=O)C(N)[O-],261
CC(C)C[N]C(=O)C(N)CN,CC(C)C[N-]C(=O)C(N)CN,288
CC(C)C[N]C(=O)C(N)Cc1ccccc1,CC(C)C[N-]C(=O)C(N)Cc1ccccc1,294
CC(C)C[N]C(=O)C(N)C=O,CC(C)C[N-]C(=O)C(N)C=O,299
CC(C)C[N]C(=O)C(N)O,CC(C)C[N-]C(=O)C(N)O,303
CC(C)C[N]C(=O)C(N)[N+](=O)[O-],CC(C)C[N-]C(=O)C(N)[N+](=O)[O-],330
CC(C)C[N]C(=O)C(N)S(C)(=O)=O,CC(C)C[N-]C(=O)C(N)S(C)(=O)=O,336
CC(N)C(=O)[N]CC(=O)O,CC(N)C(=O)[N-]CC(=O)O,370
CC(N)C(=O)NCC([O])=O,CC(N)C(=O)NCC(=O)[O-],381